**Electron affinities of radicals, computed (gas phase, 298.15 K, machine-learned potential, ±0.5 kcal/mol)**

radical: anion; electron affinity (kcal/mol)
[C]#CC(O)(CC(F)F)OC: [C-]#CC(O)(CC(F)F)OC; 86.3
C#CC([O])(CC(F)F)OC: C#CC([O-])(CC(F)F)OC; 75.4